Calculated isomers (gas phase, 298.15 K)

**C8H13NO2 (±0.5 kcal/mol)**

isomer,relative enthalpy (kcal/mol)
C#CN1CCCOC[C@@H]1CO,71.0
CC#C[C@@H](CO)CNC(C)=O,30.0
C=C(C)N[C@@H](C(=O)O)C1CC1,21.9
C=CCCOCOCCC#N,41.6
CC(C)CC(=O)OCCC#N,0.0
OCCc1cccn1CCO,17.2

**C9H16N2O2 (±0.2 kcal/mol)**

isomer,relative enthalpy (kcal/mol)
CN(C)CC(=O)O/N=C/C1CCC1,0.0
CN(C)CC(=O)O/N=C\C1CCC1,0.6

**C7H9N3O3 (±0.6 kcal/mol)**

isomer,relative enthalpy (kcal/mol)
O=C(CCO)c1cnnnc1CO,67.4
COc1ccnn1[C@@H](C=O)C(N)=O,32.4
COC(=O)N(C(C)=O)c1cn[nH]c1,15.3
COC(=O)c1cc(NC(C)=O)n[nH]1,3.7
COc1cc(C(N)=O)nc(OC)n1,0.0
CC(=O)NN(C(C)=O)c1cnoc1,53.1
C=CCNC(=O)[C@@H](C#N)C[N+](=O)[O-],84.9
COC(=O)c1cc(OCN)cnn1,41.6

**C6H10ClNOS (±0.2 kcal/mol)**

isomer,relative enthalpy (kcal/mol)
Cl[C@@H]1C[C@@H]2NCO[C@H]2CS1,1.8
Cl[C@@H]1C[C@H]2NCO[C@@H]2CS1,0.2
Cl[C@@H]1C[C@@H]2NCO[C@@H]2CS1,0.6
Cl[C@@H]1C[C@H]2NCO[C@H]2CS1,0.0